Calculated positions (Å), a relaxed molecule. Atoms in the order of the SMILES, hydrogens last

{"atoms": ["C", "C", "C", "C", "O", "C", "O", "H", "H", "H", "H", "H", "H", "H", "H"],
 "positions": [[-1.438, 1.033, 0.242], [-0.201, 0.162, 0.38], [-0.55, -1.331, 0.331], [0.792, 0.452, -0.713], [0.535, 1.019, -1.753], [2.234, -0.009, -0.514], [2.638, -0.498, 0.51], [-2.136, 0.817, 1.05], [-1.935, 0.841, -0.708], [-1.184, 2.091, 0.276], [0.306, 0.356, 1.328], [0.335, -1.955, 0.445], [-1.241, -1.572, 1.136], [-1.033, -1.574, -0.616], [2.878, 0.168, -1.392]]}

Bonds of each atom but hydrogen, with their lengths:
C1: C2 1.519, H8 1.089, H9 1.089, H10 1.089
C2: C1 1.519, C3 1.534, C4 1.505, H11 1.092
C3: C2 1.534, H12 1.089, H13 1.088, H14 1.090
C4: C2 1.505, O5 1.212, C6 1.527
O5: C4 1.212
C6: C4 1.527, O7 1.205, H15 1.103
O7: C6 1.205

Double bonds: C4=O5, C6=O7

SMILES: CC(C)C(=O)C=O